Computed tautomeric equilibria (isolated molecules, 298.15 K, ±2 kJ/mol)

| tautomer A | tautomer B | ΔH (A to B) (kJ/mol) | ΔG (A to B) (kJ/mol) | B at equilibrium (%) |
| --- | --- | --- | --- | --- |
| COc1cccc(C(O)=NCO)c1 | COc1cccc(C(=O)NCO)c1 | -56 | -57 | >99 |